# Computed effects of one substituent (isolated molecules, 298.15 K, ±0.02 eV)

## Bond dissociation enthalpy

substituent: molecule; product; bond dissociation enthalpy (eV)
mercapto: O=S(=O)(CS)NCC1CC1; O=S(=O)(CS)[N]CC1CC1 + [H]; 4.426
bromo: O=S(=O)(CBr)NCC1CC1; O=S(=O)(CBr)[N]CC1CC1 + [H]; 4.442
acetamido: CC(=O)NCS(=O)(=O)NCC1CC1; CC(=O)NCS(=O)(=O)[N]CC1CC1 + [H]; 4.574
methylsulfonyl: CS(=O)(=O)CS(=O)(=O)NCC1CC1; CS(=O)(=O)CS(=O)(=O)[N]CC1CC1 + [H]; 4.598
nitro: O=[N+]([O-])CS(=O)(=O)NCC1CC1; O=[N+]([O-])CS(=O)(=O)[N]CC1CC1 + [H]; 4.552
methylthio: CSCS(=O)(=O)NCC1CC1; CSCS(=O)(=O)[N]CC1CC1 + [H]; 4.434
ethynyl: C#CCS(=O)(=O)NCC1CC1; C#CCS(=O)(=O)[N]CC1CC1 + [H]; 4.434
acetoxy: CC(=O)OCS(=O)(=O)NCC1CC1; CC(=O)OCS(=O)(=O)[N]CC1CC1 + [H]; 4.498
fluoro: O=S(=O)(CF)NCC1CC1; O=S(=O)(CF)[N]CC1CC1 + [H]; 4.438
cyano: N#CCS(=O)(=O)NCC1CC1; N#CCS(=O)(=O)[N]CC1CC1 + [H]; 4.467
trifluoromethyl: O=S(=O)(CC(F)(F)F)NCC1CC1; O=S(=O)(CC(F)(F)F)[N]CC1CC1 + [H]; 4.438
carbamoyl: NC(=O)CS(=O)(=O)NCC1CC1; NC(=O)CS(=O)(=O)[N]CC1CC1 + [H]; 4.490
aminomethyl: NCCS(=O)(=O)NCC1CC1; NCCS(=O)(=O)[N]CC1CC1 + [H]; 4.419
methyl: CCS(=O)(=O)NCC1CC1; CCS(=O)(=O)[N]CC1CC1 + [H]; 4.350
amino: NCS(=O)(=O)NCC1CC1; NCS(=O)(=O)[N]CC1CC1 + [H]; 4.364
acetyl: CC(=O)CS(=O)(=O)NCC1CC1; CC(=O)CS(=O)(=O)[N]CC1CC1 + [H]; 4.504
benzyl: O=S(=O)(CCc1ccccc1)NCC1CC1; O=S(=O)(CCc1ccccc1)[N]CC1CC1 + [H]; 4.421
isopropyl: CC(C)CS(=O)(=O)NCC1CC1; CC(C)CS(=O)(=O)[N]CC1CC1 + [H]; 4.360
carboxy: O=C(O)CS(=O)(=O)NCC1CC1; O=C(O)CS(=O)(=O)[N]CC1CC1 + [H]; 4.526
cyclopropyl: O=S(=O)(CC1CC1)NCC1CC1; O=S(=O)(CC1CC1)[N]CC1CC1 + [H]; 4.362

## Hydration of the carbonyl group with O

substituent: molecule; product; reaction enthalpy (eV)
phenyl: O=C(c1ccccc1)C1CC1; OC(O)(c1ccccc1)C1CC1; -0.066
carbamoyl: NC(=O)C(=O)C1CC1; NC(=O)C(O)(O)C1CC1; -0.173
H: O=CC1CC1 (formylcyclopropane); OC(O)C1CC1; -0.216
vinyl: C=CC(=O)C1CC1; C=CC(O)(O)C1CC1; -0.075
hydroxymethyl: O=C(CO)C1CC1; OCC(O)(O)C1CC1; -0.136
aminomethyl: NCC(=O)C1CC1; NCC(O)(O)C1CC1; -0.269
methyl: CC(=O)C1CC1 (acetylcyclopropane); CC(O)(O)C1CC1; -0.136
cyanomethyl: N#CCC(=O)C1CC1; N#CCC(O)(O)C1CC1; -0.244
chloromethyl: O=C(CCl)C1CC1; OC(O)(CCl)C1CC1; -0.262
isopropyl: CC(C)C(=O)C1CC1; CC(C)C(O)(O)C1CC1; -0.126
4-pyridyl: O=C(c1ccncc1)C1CC1; OC(O)(c1ccncc1)C1CC1; -0.122
methoxycarbonyl: COC(=O)C(=O)C1CC1; COC(=O)C(O)(O)C1CC1; -0.307
silyl: O=C([SiH3])C1CC1; OC(O)([SiH3])C1CC1; -0.168
2-thienyl: O=C(c1cccs1)C1CC1; OC(O)(c1cccs1)C1CC1; 0.023
cyclopropyl: O=C(C1CC1)C1CC1; OC(O)(C1CC1)C1CC1; -0.051
4-chlorophenyl: O=C(c1ccc(Cl)cc1)C1CC1; OC(O)(c1ccc(Cl)cc1)C1CC1; -0.076
2-furyl: O=C(c1ccco1)C1CC1; OC(O)(c1ccco1)C1CC1; 0.053
propynyl: CC#CC(=O)C1CC1; CC#CC(O)(O)C1CC1; -0.020
4-(trifluoromethyl)phenyl: O=C(c1ccc(C(F)(F)F)cc1)C1CC1; OC(O)(c1ccc(C(F)(F)F)cc1)C1CC1; -0.106
4-nitrophenyl: O=C(c1ccc([N+](=O)[O-])cc1)C1CC1; O=[N+]([O-])c1ccc(C(O)(O)C2CC2)cc1; -0.121

## Proton affinity

substituent: molecule; product; proton affinity (eV)
cyano: N#Cc1nc(S)c[nH]1; N#Cc1[nH]cc(S)[nH+]1; 9.084
cyclopropyl: Sc1c[nH]c(C2CC2)n1; Sc1c[nH]c(C2CC2)[nH+]1; 9.987
methylsulfonyl: CS(=O)(=O)c1nc(S)c[nH]1; CS(=O)(=O)c1[nH]cc(S)[nH+]1; 9.330
dimethylamino: CN(C)c1nc(S)c[nH]1; CN(C)c1[nH]cc(S)[nH+]1; 10.203
ethynyl: C#Cc1nc(S)c[nH]1; C#Cc1[nH]cc(S)[nH+]1; 9.722
acetamido: CC(=O)Nc1nc(S)c[nH]1; CC(=O)Nc1[nH]cc(S)[nH+]1; 9.783
methoxycarbonyl: COC(=O)c1nc(S)c[nH]1; COC(=O)c1[nH]cc(S)[nH+]1; 9.667
aminomethyl: NCc1nc(S)c[nH]1; NCc1[nH]cc(S)[nH+]1; 10.020
amino: Nc1nc(S)c[nH]1; Nc1[nH]cc(S)[nH+]1; 9.952
acetoxy: CC(=O)Oc1nc(S)c[nH]1; CC(=O)Oc1[nH]cc(S)[nH+]1; 9.798
formyl: O=Cc1nc(S)c[nH]1; O=Cc1[nH]cc(S)[nH+]1; 9.249
nitro: O=[N+]([O-])c1nc(S)c[nH]1; O=[N+]([O-])c1[nH]cc(S)[nH+]1; 8.954
acetyl: CC(=O)c1nc(S)c[nH]1; CC(=O)c1[nH]cc(S)[nH+]1; 9.402
hydroxymethyl: OCc1nc(S)c[nH]1; OCc1[nH]cc(S)[nH+]1; 9.897
benzyl: Sc1c[nH]c(Cc2ccccc2)n1; Sc1c[nH]c(Cc2ccccc2)[nH+]1; 10.088
hydroxy: Oc1nc(S)c[nH]1; Oc1[nH]cc(S)[nH+]1; 9.536
fluoro: Fc1nc(S)c[nH]1; Fc1[nH]cc(S)[nH+]1; 9.298
tert-butyl: CC(C)(C)c1nc(S)c[nH]1; CC(C)(C)c1[nH]cc(S)[nH+]1; 10.086
methoxy: COc1nc(S)c[nH]1; COc1[nH]cc(S)[nH+]1; 9.745